Calculated enthalpies of homolysis of CC(C)COC(=O)C(N)C(C)(C)C (gas phase, 298.15 K, some bonds left out, ±0.6 kcal/mol)

| bond | radicals formed | enthalpy of homolysis (kcal/mol) |
| --- | --- | --- |
| C-H | [CH2]C(C)(C)C(N)C(=O)OCC(C)C + [H] | 102.1 |
| C-H | [CH2]C(C)COC(=O)C(N)C(C)(C)C + [H] | 101.9 |
| N-H | CC(C)COC(=O)C([NH])C(C)(C)C + [H] | 100.7 |
| C-O | CC(C)C[O] + CC(C)(C)C(N)[C]=O | 99.3 |
| C-H | CC(C)[CH]OC(=O)C(N)C(C)(C)C + [H] | 98.3 |
| C-H | C[C](C)COC(=O)C(N)C(C)(C)C + [H] | 97.5 |
| C-C | [CH3] + C[CH]COC(=O)C(N)C(C)(C)C | 89.1 |
| C-C | C[CH]C + [CH2]OC(=O)C(N)C(C)(C)C | 88.7 |
| C-C | C[C](C)C(N)C(=O)OCC(C)C + [CH3] | 87.0 |
| C-C | CC(C)CO[C]=O + CC(C)(C)[CH]N | 86.3 |
| C-H | CC(C)COC(=O)[C](N)C(C)(C)C + [H] | 81.4 |
| C-N | CC(C)COC(=O)[CH]C(C)(C)C + [NH2] | 81.0 |
| C-C | CC(C)COC(=O)[CH]N + C[C](C)C | 67.6 |